# Bond strengths of CC(=O)NCC(=O)C=CCCl (calculated, isolated molecules, 298.15 K, machine-learned potential, ±2 kJ/mol)

bond,radicals formed,bond dissociation enthalpy (kJ/mol)
C-H,CC(=O)NCC(=O)[C]=CCCl + [H] (hydrogen atom),464
N-H,CC(=O)[N]CC(=O)C=CCCl + [H] (hydrogen atom),463
C-H,CC(=O)NCC(=O)C=[C]CCl + [H] (hydrogen atom),453
C-C,[CH]=CC(=O)CNC(C)=O + [CH2]Cl,417
C-C,CC(=O)NC[C]=O + [CH]=CCCl,416
C-H,[CH2]C(=O)NCC(=O)C=CCCl + [H] (hydrogen atom),412
C-N,C[C]=O (acetyl radical) + [NH]CC(=O)C=CCCl,408
C-N,CC([NH])=O + [CH2]C(=O)C=CCCl,380
C-C,[CH3] (methyl radical) + O=[C]NCC(=O)C=CCCl,373
C-H,CC(=O)NCC(=O)C=C[CH]Cl + [H] (hydrogen atom),338
C-H,CC(=O)N[CH]C(=O)C=CCCl + [H] (hydrogen atom),335
C-C,[CH2]NC(C)=O + O=[C]C=CCCl,331
C-Cl,[CH2]C=CC(=O)CNC(C)=O + [Cl] (chlorine atom),275